## Conformers (calculated, gas phase, atoms numbered as in the SMILES, hydrogens last, machine-learned potential, ±0.4 kJ/mol)

### CP(C)[C@@H]1N[C@@H]([N+](=O)[O-])[C@H]1CN

conformer  shape                                                                            ΔE (kJ/mol)
1          C1-P2-C4-N5 42°; N5-C6-N7-O8 -177°; C6-C10-C11-N12 -77°; C10-C11-N12-H25 -168°   0.00
2          C1-P2-C4-N5 41°; N5-C6-N7-O8 6°; C6-C10-C11-N12 -75°; C10-C11-N12-H25 61°        3.32
3          C1-P2-C4-N5 -57°; N5-C6-N7-O8 -174°; C6-C10-C11-N12 171°; C10-C11-N12-H25 62°    6.13
4          C1-P2-C4-N5 -57°; N5-C6-N7-O8 -175°; C6-C10-C11-N12 165°; C10-C11-N12-H25 -176°  10.02
5          C1-P2-C4-N5 68°; N5-C6-N7-O8 8°; C6-C10-C11-N12 176°; C10-C11-N12-H25 -75°       11.38

### CP(C)[C@@H]1N[C@H]([N+](=O)[O-])[C@@H]1CN

conformer  shape                                                                                                          ΔE (kJ/mol)
1          C1-P2-C4-N5 -151°; N5-C6-N7-O8 3°; C6-C10-C11-N12 -171°; C10-C11-N12-H25 172°                                  0.00
2          C1-P2-C4-N5 -61°; N5-C6-N7-O8 2°; C6-C10-C11-N12 91°; C10-C11-N12-H25 173°; hydrogen bond N12-H···O9 2.27 Å    1.93
3          C1-P2-C4-N5 35°; N5-C6-N7-O8 -173°; C6-C10-C11-N12 82°; C10-C11-N12-H25 -74°; hydrogen bond N12-H···O8 2.27 Å  2.20
4          C1-P2-C4-N5 -62°; N5-C6-N7-O8 -179°; C6-C10-C11-N12 -175°; C10-C11-N12-H25 68°                                 2.64
5          C1-P2-C4-N5 -67°; N5-C6-N7-O8 3°; C6-C10-C11-N12 -175°; C10-C11-N12-H25 -59°                                   5.39

### CP(C)[C@@H]1N[C@@H]([N+](=O)[O-])C[C@@H]1C#N

conformer  shape                               ΔE (kJ/mol)
1          C1-P2-C4-N5 -159°; N5-C6-N7-O8 5°   0.00
2          C1-P2-C4-N5 -68°; N5-C6-N7-O8 173°  0.91
3          C1-P2-C4-N5 176°; N5-C6-N7-O8 55°   8.06
4          C1-P2-C4-N5 34°; N5-C6-N7-O8 56°    8.82

### CP(C)[C@@H]1N[C@@H]([N+](=O)[O-])C[C@H]1C#N

conformer  shape                              ΔE (kJ/mol)
1          C1-P2-C4-N5 -64°; N5-C6-N7-O8 -8°  0.00
2          C1-P2-C4-N5 79°; N5-C6-N7-O8 175°  2.44
3          C1-P2-C4-N5 45°; N5-C6-N7-O8 -10°  3.60
4          C1-P2-C4-N5 72°; N5-C6-N7-O8 86°   8.94

### CP(C)[C@@H]1N[C@H]([N+](=O)[O-])C[C@@H]1C#N

conformer  shape                                 ΔE (kJ/mol)
1          C1-P2-C4-N5 39°; N5-C6-N7-O8 12°      0.00
2          C1-P2-C4-N5 -178°; N5-C6-N7-O8 -173°  3.61
3          C1-P2-C4-N5 -58°; N5-C6-N7-O8 -120°   10.91
4          C1-P2-C4-N5 55°; N5-C6-N7-O8 -43°     12.06

### CP(C)[C@@H]1N[C@@H]2[C@H](NC(=O)Nc3ccsc3)[C@H](F)CC[C@H]2N1

conformer  shape                                                                                                                                                                                                               ΔE (kJ/mol)
1          C1-P2-C4-N5 -62°; C6-C7-N8-C9 86°; C7-N8-C9-O10 -9°; N8-C9-N11-C12 19°; C9-N11-C12-C13 -125°; N5 on C6 equatorial; N8 on C7 axial; F18 on C17 equatorial; N22 on C21 equatorial; hydrogen bond N5-H···O10 2.06 Å    0.00
2          C1-P2-C4-N5 175°; C6-C7-N8-C9 90°; C7-N8-C9-O10 142°; N8-C9-N11-C12 -176°; C9-N11-C12-C13 169°; N5 on C6 equatorial; N8 on C7 axial; F18 on C17 equatorial; N22 on C21 equatorial; hydrogen bond N11-H···N5 1.87 Å  2.87
3          C1-P2-C4-N5 173°; C6-C7-N8-C9 144°; C7-N8-C9-O10 -145°; N8-C9-N11-C12 179°; C9-N11-C12-C13 -177°; N5 on C6 equatorial; N8 on C7 axial; F18 on C17 equatorial; N22 on C21 equatorial                                 10.07
4          C1-P2-C4-N5 48°; C6-C7-N8-C9 88°; C7-N8-C9-O10 -2°; N8-C9-N11-C12 178°; C9-N11-C12-C13 -174°; N5 on C6 equatorial; N8 on C7 axial; F18 on C17 equatorial; N22 on C21 equatorial                                     13.67
5          C1-P2-C4-N5 -171°; C6-C7-N8-C9 98°; C7-N8-C9-O10 144°; N8-C9-N11-C12 -178°; C9-N11-C12-C13 172°; hydrogen bond N11-H···N5 2.09 Å                                                                                    20.56